**Bonds broken and formed, computed (gas phase, 298.15 K, bond dissociation enthalpies in kcal/mol, from a machine-learned potential, ±0.5 kcal/mol)**

O=C1NC(=O)C(F)N1 + [H][H] (hydrogen) → O=C1CNC(=O)N1 + F (hydrogen fluoride)
Broken: C-F in O=C1NC(=O)C(F)N1 97.5, H-H in [H][H] (hydrogen) 104.1
Formed: C-H in O=C1CNC(=O)N1 84.9, F-H in F (hydrogen fluoride) 136.3
ΔH = 201.6 - 221.2 = -19.6 kcal/mol

O=C1NC(=O)C(OC(F)(F)F)N1 + ClCl (chlorine) → O=C1NC(=O)C(Cl)(OC(F)(F)F)N1 + Cl (hydrogen chloride)
Broken: C-H in O=C1NC(=O)C(OC(F)(F)F)N1 90.7, Cl-Cl in ClCl (chlorine) 57.8
Formed: C-Cl in O=C1NC(=O)C(Cl)(OC(F)(F)F)N1 69.6, H-Cl in Cl (hydrogen chloride) 103.0
ΔH = 148.5 - 172.6 = -24.1 kcal/mol

O=CC1NC(=O)NC1=O + O (water) → O=C1NC(=O)C(O)N1 + C=O (formaldehyde)
Broken: C-C in O=CC1NC(=O)NC1=O 67.0, O-H in O (water) 118.6
Formed: C-O in O=C1NC(=O)C(O)N1 81.7, C-H in C=O (formaldehyde) 88.1
ΔH = 185.6 - 169.8 = 15.8 kcal/mol

C#CC1C(=O)NC1c1ccc(OC)cc1 + N (ammonia) → COc1ccc(C2NC(=O)C2N)cc1 + C#C (acetylene)
Broken: C-C in C#CC1C(=O)NC1c1ccc(OC)cc1 124.5, N-H in N (ammonia) 107.2
Formed: C-N in COc1ccc(C2NC(=O)C2N)cc1 87.6, C-H in C#C (acetylene) 133.2
ΔH = 231.7 - 220.8 = 10.9 kcal/mol

C#CC1NC(=O)C1[SiH3] + Cl (hydrogen chloride) → C#CC1(Cl)NC(=O)C1[SiH3] + [H][H] (hydrogen)
Broken: C-H in C#CC1NC(=O)C1[SiH3] 85.5, Cl-H in Cl (hydrogen chloride) 103.0
Formed: C-Cl in C#CC1(Cl)NC(=O)C1[SiH3] 69.1, H-H in [H][H] (hydrogen) 104.1
ΔH = 188.5 - 173.2 = 15.3 kcal/mol